**Tautomeric equilibria, calculated (gas phase, 298.15 K, ±0.02 eV)**

tautomer A: tautomer B; ΔH (A to B) (eV); ΔG (A to B) (eV)
- O=[N+]([O-])CNc1cccc(C2CC2)c1: [O-][N+](O)=CNc1cccc(C2CC2)c1; 0.447; 0.410
- O=[N+]([O-])CNc1cccc(Cc2ccccc2)c1: [O-][N+](O)=CNc1cccc(Cc2ccccc2)c1; 0.449; 0.415
- O=[N+]([O-])CNc1cccc(O)c1: O=[N+]([O-])CN=C1C=CC=C(O)C1; 1.125; 1.113
- O=[N+]([O-])CNc1cccc(O)c1: O=C1CC=CC(=NC=[N+]([O-])O)C1; 1.155; 1.142
- O=[N+]([O-])CNc1cccc(O)c1: O=C1CC=CC(=NC[N+](=O)[O-])C1; 0.916; 0.897
- O=[N+]([O-])CNc1cccc(O)c1: O=C1C=CC=C(NC[N+](=O)[O-])C1; 0.652; 0.618
- O=[N+]([O-])CNc1cccc([N+](=O)[O-])c1: O=[N+]([O-])c1cccc(NC=[N+]([O-])O)c1; 0.450; 0.415
- OCCNc1cccc(O)c1: O=C1C=CCC(=NCCO)C1; 0.736; 0.721
- OCCNc1cccc(O)c1: OCCN=C1C=CC=C(O)C1; 0.894; 0.892
- OCCNc1cccc(O)c1: O=C1C=CC=C(NCCO)C1; 0.577; 0.543
- OCCNc1cccc(O)c1: O=C1C=CCC(NCCO)=C1; 0.477; 0.460
- OCCNc1cccc(S)c1: OCCNC1=CC=CC(=S)C1; 0.848; 0.857
- OCCNc1cccc(S)c1: OCCN=C1CC=CC(=S)C1; 1.047; 1.077
- OCCNc1cccc(S)c1: OCCN=C1C=CCC(S)=C1; 0.872; 0.863
- OCCNc1cccc(S)c1: OCCN=C1C=C(S)C=CC1; 0.930; 0.948
- OCNc1cccc(S)c1: OCNC1=CC(=S)C=CC1; 0.718; 0.734
- OCNc1cccc(S)c1: OCN=C1C=CCC(S)=C1; 0.985; 0.951
- OCNc1cccc(S)c1: OCNC1=CC=CC(=S)C1; 0.897; 0.903
- OCNc1cccc(S)c1: OCNC1=CC(=S)CC=C1; 0.862; 0.844
- Oc1cccc(NCBr)c1: O=C1C=CCC(=NCBr)C1; 0.943; 0.917
- Oc1cccc(NCBr)c1: O=C1CC=CC(=NCBr)C1; 0.905; 0.878
- Oc1cccc(NCBr)c1: OC1=CC=CC(=NCBr)C1; 1.096; 1.079
- Oc1cccc(NCBr)c1: O=C1C=CCC(NCBr)=C1; 0.594; 0.586
- Oc1cccc(NCC(F)(F)F)c1: O=C1C=CCC(=NCC(F)(F)F)C1; 0.763; 0.736
- Oc1cccc(NCC(F)(F)F)c1: O=C1C=CCC(NCC(F)(F)F)=C1; 0.526; 0.508
- Oc1cccc(NCC(F)(F)F)c1: O=C1C=C(NCC(F)(F)F)C=CC1; 0.547; 0.516
- Oc1cccc(NCC(F)(F)F)c1: OC1=CC=CC(=NCC(F)(F)F)C1; 0.915; 0.900
- Oc1cccc(NCC2CC2)c1: OC1=CC=CC(=NCC2CC2)C1; 0.981; 0.984
- Oc1cccc(NCC2CC2)c1: O=C1C=CC=C(NCC2CC2)C1; 0.576; 0.541
- Oc1cccc(NCC2CC2)c1: O=C1CC=CC(=NCC2CC2)C1; 0.817; 0.797
- Oc1cccc(NCC2CC2)c1: OC1=CC(=NCC2CC2)C=CC1; 0.937; 0.933
- Oc1cccc(NCCl)c1: O=C1C=C(NCCl)C=CC1; 0.598; 0.567
- Oc1cccc(NCCl)c1: O=C1C=CC=C(NCCl)C1; 0.647; 0.615
- Oc1cccc(NCCl)c1: OC1=CC=CC(=NCCl)C1; 1.100; 1.082
- Oc1cccc(NCCl)c1: O=C1CC=CC(=NCCl)C1; 0.896; 0.870
- Sc1cccc(NCC2CC2)c1: S=C1CC=CC(=NCC2CC2)C1; 1.180; 1.201
- Sc1cccc(NCC2CC2)c1: SC1=CC(=NCC2CC2)CC=C1; 1.018; 1.032
- Sc1cccc(NCC2CC2)c1: S=C1C=CCC(NCC2CC2)=C1; 0.679; 0.693
- Sc1cccc(NCC2CC2)c1: S=C1C=CCC(=NCC2CC2)C1; 1.130; 1.164